A relaxed molecule, calculated positions (Å). Atoms in the order of the SMILES, hydrogens last

## C=CO[C@@H](/C=C/S)CO

C1: at (-2.139, 0.143, -1.243)
C2: at (-1.796, -0.999, -0.648)
O3: at (-0.600, -1.337, -0.098)
C4: at (0.459, -0.378, -0.161)
C5: at (0.277, 0.705, 0.854)
C6: at (0.425, 1.998, 0.565)
S7: at (0.303, 3.356, 1.660)
C8: at (1.715, -1.189, 0.110)
O9: at (1.888, -2.215, -0.841)
H10: at (-3.138, 0.227, -1.637)
H11: at (-1.479, 0.989, -1.339)
H12: at (-2.491, -1.819, -0.547)
H13: at (0.512, 0.034, -1.173)
H14: at (0.048, 0.382, 1.863)
H15: at (0.643, 2.312, -0.449)
H16: at (0.054, 2.639, 2.763)
H17: at (1.662, -1.591, 1.126)
H18: at (2.583, -0.536, 0.041)
H19: at (1.072, -2.724, -0.847)

Bonds of each atom but hydrogen, with their lengths:
C1: C2 1.333, H10 1.077, H11 1.077
C2: C1 1.333, O3 1.359, H12 1.080
O3: C2 1.359, C4 1.430
C4: O3 1.430, C5 1.495, C8 1.519, H13 1.094
C5: C4 1.495, C6 1.333, H14 1.084
C6: C5 1.333, S7 1.749, H15 1.084
S7: C6 1.749, H16 1.339
C8: C4 1.519, O9 1.410, H17 1.094, H18 1.088
O9: C8 1.410, H19 0.962